Bond dissociation enthalpy by substituent, computed (gas phase, 298.15 K, machine-learned potential, ±2 kJ/mol):

substituent: molecule, product, bond dissociation enthalpy (kJ/mol)
- vinyl: C=Cc1ncc(CC)cn1, C=Cc1n[c]c(CC)cn1 + [H], 441.1
- cyclopropyl: CCc1cnc(C2CC2)nc1, CCc1[c]nc(C2CC2)nc1 + [H], 441.1
- phenyl: CCc1cnc(-c2ccccc2)nc1, CCc1[c]nc(-c2ccccc2)nc1 + [H], 441.1
- methyl: CCc1cnc(C)nc1, CCc1[c]nc(C)nc1 + [H], 441.1
- ethyl: CCc1cnc(CC)nc1, CCc1[c]nc(CC)nc1 + [H], 441.3
- benzyl: CCc1cnc(Cc2ccccc2)nc1, CCc1[c]nc(Cc2ccccc2)nc1 + [H], 442.3
- amino: CCc1cnc(N)nc1, CCc1[c]nc(N)nc1 + [H], 443.0
- ethynyl: C#Cc1ncc(CC)cn1, C#Cc1n[c]c(CC)cn1 + [H], 444.0
- mercapto: CCc1cnc(S)nc1, CCc1[c]nc(S)nc1 + [H], 444.9
- hydroxy: CCc1cnc(O)nc1, CCc1[c]nc(O)nc1 + [H], 447.7
- trifluoromethyl: CCc1cnc(C(F)(F)F)nc1, CCc1[c]nc(C(F)(F)F)nc1 + [H], 447.7
- methylsulfonyl: CCc1cnc(S(C)(=O)=O)nc1, CCc1[c]nc(S(C)(=O)=O)nc1 + [H], 448.5

- acetoxy: CC(=O)OCC(=O)N(C)CCl, C[N]C(=O)COC(C)=O + [CH2]Cl, 370.3
- benzyl: CN(CCl)C(=O)CCc1ccccc1, C[N]C(=O)CCc1ccccc1 + [CH2]Cl, 373.9
- cyclopropyl: CN(CCl)C(=O)CC1CC1, C[N]C(=O)CC1CC1 + [CH2]Cl, 376.6
- H: CC(=O)N(C)CCl, C[N]C(C)=O + [CH2]Cl, 376.9
- 4-methoxyphenyl: COc1ccc(CC(=O)N(C)CCl)cc1, C[N]C(=O)Cc1ccc(OC)cc1 + [CH2]Cl, 377.1
- phenyl: CN(CCl)C(=O)Cc1ccccc1, C[N]C(=O)Cc1ccccc1 + [CH2]Cl, 377.2
- ethyl: CCCC(=O)N(C)CCl, CCCC(=O)[N]C + [CH2]Cl, 377.4
- methylsulfonyl: CN(CCl)C(=O)CS(C)(=O)=O, C[N]C(=O)CS(C)(=O)=O + [CH2]Cl, 378.7
- methoxycarbonyl: COC(=O)CC(=O)N(C)CCl, C[N]C(=O)CC(=O)OC + [CH2]Cl, 380.2
- vinyl: C=CCC(=O)N(C)CCl, C=CCC(=O)[N]C + [CH2]Cl, 380.3
- acetyl: CC(=O)CC(=O)N(C)CCl, C[N]C(=O)CC(C)=O + [CH2]Cl, 383.5
- dimethylamino: CN(C)CC(=O)N(C)CCl, C[N]C(=O)CN(C)C + [CH2]Cl, 383.9